**Reaction energies (computed, gas phase, 298.15 K, ±2 kJ/mol)**

reaction: heat of reaction (kJ/mol)
CC(=O)CC(=O)OCF + O (water) -> CC(O)(O)CC(=O)OCF: -39
CC(=O)CC(=O)OCF + NO (hydroxylamine) -> CC(CC(=O)OCF)=NO + O (water): -50
CC(=O)CC(=O)OCF + [H][H] (hydrogen) -> CC(O)CC(=O)OCF: -69
CC(=O)CC(=O)OCF + C (methane) -> CC(=O)OCF + CC(C)=O (acetone): -1
CC(=O)CC(=O)OCF + ClCl (chlorine) -> CC(=O)C(Cl)C(=O)OCF + Cl (hydrogen chloride): -97
CC(=O)CC(=O)OCF + C (methane) -> CC=O (acetaldehyde) + CCC(=O)OCF: 27
CC(=O)CC(=O)OCF + CN (methylamine) -> CN=C(C)CC(=O)OCF + O (water): -8
CC(=O)CC(=O)OCF + CO (methanol) -> COC(C)(O)CC(=O)OCF: -48
COC(=O)C(C)CS + ClCl (chlorine) -> COC(=O)C(C)C(S)Cl + Cl (hydrogen chloride): -111
COC(=O)C(C)CS + O (water) -> CC(CS)C(=O)O + CO (methanol): 24
COC(=O)C(C)CS + ClCl (chlorine) -> CC(CS)C(=O)OCCl + Cl (hydrogen chloride): -119
COC(=O)C(C)CS + C (methane) -> CC (ethane) + COC(=O)CCS: 16
COC(=O)C(C)CS + C (methane) -> CC(C)CS + COC=O (methyl formate): 40
C#CC=COC + O (water) -> C#CCC(O)OC: -53
C#CC=COC + [H][H] (hydrogen) -> C=CC=COC: -175
C#CC=COC + O (water) -> C#CC(O)COC: -8
C#CC=COC + [H][H] (hydrogen) -> C#CCCOC: -96
C#CC=COC + ClCl (chlorine) -> C#CC=COCCl + Cl (hydrogen chloride): -121
C#CC=COC + C=CC=C (1,3-butadiene) -> C#CC1CC=CCC1OC: -141
C#CC=COC + C (methane) -> C#C (acetylene) + CC=COC: 40
C#CC=COC + C (methane) -> C#CC (propyne) + C=COC (methyl vinyl ether): 22